**Bond strengths of NCC1CC(S)CO1 (computed, gas phase, 298.15 K, ±1.9 kJ/mol)**

bond: radicals formed, bond dissociation enthalpy (kJ/mol)
N-H: [NH]CC1CC(S)CO1 + [H], 423
C-H: NCC1[CH]C(S)CO1 + [H], 413
C-H: NC[C]1CC(S)CO1 + [H], 394
C-H: NCC1C[C](S)CO1 + [H], 392
C-H: NCC1CC(S)[CH]O1 + [H], 389
C-H: N[CH]C1CC(S)CO1 + [H], 389
C-N: [NH2] + [CH2]C1CC(S)CO1, 369
S-H: NCC1CC([S])CO1 + [H], 366
C-C: [CH2]N + SC1C[CH]OC1, 335
C-S: NCC1C[CH]CO1 + [SH], 307